Computed effects of one substituent (isolated molecules, 298.15 K, machine-learned potential, ±0.5 kcal/mol):

**Bond dissociation enthalpy**

substituent: molecule | product | bond dissociation enthalpy (kcal/mol)
- H: CNC(=O)CC(N)=O | C[N]C(=O)CC(N)=O + [H] | 109.1
- hydroxy: NC(=O)CC(=O)NCO | NC(=O)CC(=O)[N]CO + [H] | 111.3
- 4-(trifluoromethyl)phenyl: NC(=O)CC(=O)NCc1ccc(C(F)(F)F)cc1 | NC(=O)CC(=O)[N]Cc1ccc(C(F)(F)F)cc1 + [H] | 110.5
- methoxy: COCNC(=O)CC(N)=O | COC[N]C(=O)CC(N)=O + [H] | 110.6
- phenyl: NC(=O)CC(=O)NCc1ccccc1 | NC(=O)CC(=O)[N]Cc1ccccc1 + [H] | 108.9
- isopropyl: CC(C)CNC(=O)CC(N)=O | CC(C)C[N]C(=O)CC(N)=O + [H] | 108.9
- carboxy: NC(=O)CC(=O)NCC(=O)O | NC(=O)CC(=O)[N]CC(=O)O + [H] | 110.9
- acetyl: CC(=O)CNC(=O)CC(N)=O | CC(=O)C[N]C(=O)CC(N)=O + [H] | 111.4
- amino: NCNC(=O)CC(N)=O | NC[N]C(=O)CC(N)=O + [H] | 109.9
- carbamoyl: NC(=O)CNC(=O)CC(N)=O | NC(=O)C[N]C(=O)CC(N)=O + [H] | 110.5
- methylsulfonyl: CS(=O)(=O)CNC(=O)CC(N)=O | CS(=O)(=O)C[N]C(=O)CC(N)=O + [H] | 111.7
- formyl: NC(=O)CC(=O)NCC=O | NC(=O)CC(=O)[N]CC=O + [H] | 110.9
- mercapto: NC(=O)CC(=O)NCS | NC(=O)CC(=O)[N]CS + [H] | 109.6
- benzyl: NC(=O)CC(=O)NCCc1ccccc1 | NC(=O)CC(=O)[N]CCc1ccccc1 + [H] | 109.8
- acetamido: CC(=O)NCNC(=O)CC(N)=O | CC(=O)NC[N]C(=O)CC(N)=O + [H] | 111.4
- cyano: N#CCNC(=O)CC(N)=O | N#CC[N]C(=O)CC(N)=O + [H] | 111.9
- nitro: NC(=O)CC(=O)NC[N+](=O)[O-] | NC(=O)CC(=O)[N]C[N+](=O)[O-] + [H] | 113.5
- tert-butyl: CC(C)(C)CNC(=O)CC(N)=O | CC(C)(C)C[N]C(=O)CC(N)=O + [H] | 108.9
- bromo: NC(=O)CC(=O)NCBr | NC(=O)CC(=O)[N]CBr + [H] | 111.0
- dimethylamino: CN(C)CNC(=O)CC(N)=O | CN(C)C[N]C(=O)CC(N)=O + [H] | 109.0
- trifluoromethyl: NC(=O)CC(=O)NCC(F)(F)F | NC(=O)CC(=O)[N]CC(F)(F)F + [H] | 111.6
- ethyl: CCCNC(=O)CC(N)=O | CCC[N]C(=O)CC(N)=O + [H] | 109.0
- vinyl: C=CCNC(=O)CC(N)=O | C=CC[N]C(=O)CC(N)=O + [H] | 109.6
- methyl: CCNC(=O)CC(N)=O | CC[N]C(=O)CC(N)=O + [H] | 109.7
- methylthio: CSCNC(=O)CC(N)=O | CSC[N]C(=O)CC(N)=O + [H] | 109.5
- chloro: NC(=O)CC(=O)NCCl | NC(=O)CC(=O)[N]CCl + [H] | 112.0
- dimethylphosphino: CP(C)CNC(=O)CC(N)=O | CP(C)C[N]C(=O)CC(N)=O + [H] | 104.7
- cyclopropyl: NC(=O)CC(=O)NCC1CC1 | NC(=O)CC(=O)[N]CC1CC1 + [H] | 108.6
- fluoro: NC(=O)CC(=O)NCF | NC(=O)CC(=O)[N]CF + [H] | 111.8
- acetoxy: CC(=O)OCNC(=O)CC(N)=O | CC(=O)OC[N]C(=O)CC(N)=O + [H] | 112.8
- ethynyl: C#CCNC(=O)CC(N)=O | C#CC[N]C(=O)CC(N)=O + [H] | 110.6
- hydroxymethyl: NC(=O)CC(=O)NCCO | NC(=O)CC(=O)[N]CCO + [H] | 109.5
- aminomethyl: NCCNC(=O)CC(N)=O | NCC[N]C(=O)CC(N)=O + [H] | 110.8
- methoxycarbonyl: COC(=O)CNC(=O)CC(N)=O | COC(=O)C[N]C(=O)CC(N)=O + [H] | 111.1

- phenyl: CC(=O)COC(=O)OCc1ccccc1 | CC(=O)COC(=O)O[CH]c1ccccc1 + [H] | 87.7
- bromo: CC(=O)COC(=O)OCBr | CC(=O)COC(=O)O[CH]Br + [H] | 100.3
- methyl: CCOC(=O)OCC(C)=O | C[CH]OC(=O)OCC(C)=O + [H] | 98.6
- 2-thienyl: CC(=O)COC(=O)OCc1cccs1 | CC(=O)COC(=O)O[CH]c1cccs1 + [H] | 86.2
- H: COC(=O)OCC(C)=O | [CH2]OC(=O)OCC(C)=O + [H] | 100.1
- dimethylamino: CC(=O)COC(=O)OCN(C)C | CC(=O)COC(=O)O[CH]N(C)C + [H] | 97.5
- ethyl: CCCOC(=O)OCC(C)=O | CC[CH]OC(=O)OCC(C)=O + [H] | 98.9
- trimethylsilyl: CC(=O)COC(=O)OC[Si](C)(C)C | CC(=O)COC(=O)O[CH][Si](C)(C)C + [H] | 94.9

**Proton affinity**

substituent: molecule | product | proton affinity (kcal/mol)
- cyclopropyl: Fc1cnc(C2CC2)cn1 | Fc1c[nH+]c(C2CC2)cn1 | 209.6
- trifluoromethyl: Fc1cnc(C(F)(F)F)cn1 | Fc1c[nH+]c(C(F)(F)F)cn1 | 193.1
- vinyl: C=Cc1cnc(F)cn1 | C=Cc1cnc(F)c[nH+]1 | 207.1
- ethynyl: C#Cc1cnc(F)cn1 | C#Cc1cnc(F)c[nH+]1 | 204.4
- ethyl: CCc1cnc(F)cn1 | CCc1cnc(F)c[nH+]1 | 209.6
- acetoxy: CC(=O)Oc1cnc(F)cn1 | CC(=O)Oc1cnc(F)c[nH+]1 | 208.1
- hydroxy: Oc1cnc(F)cn1 | Oc1cnc(F)c[nH+]1 | 200.3
- H: Fc1cnccn1 | Fc1c[nH+]ccn1 | 202.8
- tert-butyl: CC(C)(C)c1cnc(F)cn1 | CC(C)(C)c1cnc(F)c[nH+]1 | 212.0
- bromo: Fc1cnc(Br)cn1 | Fc1c[nH+]c(Br)cn1 | 198.7
- methoxy: COc1cnc(F)cn1 | COc1cnc(F)c[nH+]1 | 205.5
- formyl: O=Cc1cnc(F)cn1 | O=Cc1cnc(F)c[nH+]1 | 199.8
- chloro: Fc1cnc(Cl)cn1 | Fc1c[nH+]c(Cl)cn1 | 197.4
- methoxycarbonyl: COC(=O)c1cnc(F)cn1 | COC(=O)c1cnc(F)c[nH+]1 | 207.6
- mercapto: Fc1cnc(S)cn1 | Fc1c[nH+]c(S)cn1 | 202.7
- fluoro: Fc1cnc(F)cn1 | Fc1c[nH+]c(F)cn1 | 192.2
- benzyl: Fc1cnc(Cc2ccccc2)cn1 | Fc1c[nH+]c(Cc2ccccc2)cn1 | 214.9
- phenyl: Fc1cnc(-c2ccccc2)cn1 | Fc1c[nH+]c(-c2ccccc2)cn1 | 211.5
- carbamoyl: NC(=O)c1cnc(F)cn1 | NC(=O)c1cnc(F)c[nH+]1 | 203.3
- carboxy: O=C(O)c1cnc(F)cn1 | O=C(O)c1cnc(F)c[nH+]1 | 202.0
- acetyl: CC(=O)c1cnc(F)cn1 | CC(=O)c1cnc(F)c[nH+]1 | 204.8
- isopropyl: CC(C)c1cnc(F)cn1 | CC(C)c1cnc(F)c[nH+]1 | 210.1
- nitro: O=[N+]([O-])c1cnc(F)cn1 | O=[N+]([O-])c1cnc(F)c[nH+]1 | 190.0
- methylsulfonyl: CS(=O)(=O)c1cnc(F)cn1 | CS(=O)(=O)c1cnc(F)c[nH+]1 | 198.2
- cyano: N#Cc1cnc(F)cn1 | N#Cc1cnc(F)c[nH+]1 | 189.6
- amino: Nc1cnc(F)cn1 | Nc1cnc(F)c[nH+]1 | 209.2
- hydroxymethyl: OCc1cnc(F)cn1 | OCc1cnc(F)c[nH+]1 | 211.3
- dimethylamino: CN(C)c1cnc(F)cn1 | CN(C)c1cnc(F)c[nH+]1 | 216.7
- methylthio: CSc1cnc(F)cn1 | CSc1cnc(F)c[nH+]1 | 206.9
- aminomethyl: NCc1cnc(F)cn1 | NCc1cnc(F)c[nH+]1 | 217.7